Bond strengths of CN(CCN)C(=O)CS(C)(=O)=O, computed (gas phase, 298.15 K, machine-learned potential, ±0.5 kcal/mol):

bond: radicals formed | bond dissociation enthalpy (kcal/mol)
C-H: [CH2]S(=O)(=O)CC(=O)N(C)CCN + [H] (hydrogen atom) | 104.6
C-H: CN(CCN)C(=O)[CH]S(C)(=O)=O + [H] (hydrogen atom) | 102.4
N-H: CN(CC[NH])C(=O)CS(C)(=O)=O + [H] (hydrogen atom) | 101.6
C-N: C[N]CCN + CS(=O)(=O)C[C]=O | 96.2
C-H: CN([CH]CN)C(=O)CS(C)(=O)=O + [H] (hydrogen atom) | 96.0
C-H: [CH2]N(CCN)C(=O)CS(C)(=O)=O + [H] (hydrogen atom) | 94.3
C-N: C[N]C(=O)CS(C)(=O)=O + [CH2]CN | 93.4
C-N: [CH3] (methyl radical) + CS(=O)(=O)CC(=O)[N]CCN | 91.5
C-H: CN(C[CH]N)C(=O)CS(C)(=O)=O + [H] (hydrogen atom) | 91.5
C-C: CN([C]=O)CCN + [CH2]S(C)(=O)=O | 90.2
C-N: [CH2]CN(C)C(=O)CS(C)(=O)=O + [NH2] (amino radical) | 88.0
C-C: [CH2]N(C)C(=O)CS(C)(=O)=O + [CH2]N | 77.8
C-S: CN(CCN)C(=O)C[S](=O)=O + [CH3] (methyl radical) | 74.8
C-S: [CH2]C(=O)N(C)CCN + C[S](=O)=O | 70.8